# Reaction enthalpies from bond strengths, computed (isolated molecules, 298.15 K, bond dissociation enthalpies in kcal/mol, from a machine-learned potential, ±0.5 kcal/mol)

CSc1cccc(CCC=O)c1 + OO → O=CO + CSc1cccc(CCO)c1; broken C-C in CSc1cccc(CCC=O)c1 84.6, O-O in OO 50.1; formed C-O in O=CO 109.2, C-O in CSc1cccc(CCO)c1 95.8; ΔH 134.7 - 205.0 = -70.3 kcal/mol

C#CC=CC[N+](=O)[O-] + S → O=[N+]([O-])CC=CS + C#C; broken C-C in C#CC=CC[N+](=O)[O-] 138.7, S-H in S 90.9; formed C-S in O=[N+]([O-])CC=CS 87.6, C-H in C#C 133.2; ΔH 229.6 - 220.8 = 8.8 kcal/mol

CC(=O)CPCOC(F)(F)F + [H][H] → CC=O + CPCOC(F)(F)F; broken C-C in CC(=O)CPCOC(F)(F)F 81.0, H-H in [H][H] 104.1; formed C-H in CC=O 89.1, C-H in CPCOC(F)(F)F 99.2; ΔH 185.1 - 188.3 = -3.2 kcal/mol